## Enthalpies of isomers of C12H12N2O, calculated (gas phase, 298.15 K, from a machine-learned potential, ±0.2 kcal/mol)

{"isomer": "CC(=O)N/C=C\\c1cccc(CC#N)c1", "relative_enthalpy_kcal_per_mol": 0.0}
{"isomer": "CC(=O)N/C=C/c1cccc(CC#N)c1", "relative_enthalpy_kcal_per_mol": 1.2}